Calculated positions (Å), relaxed molecules. Atoms in no particular order

atom	x (Å)	y (Å)	z (Å)
H1	-2.437	-3.752	1.399
H2	2.102	-1.364	0.108
C3	-1.540	-3.132	1.433
C4	3.274	0.512	-1.389
H5	1.188	-0.224	1.110
H6	-3.044	0.811	-0.152
C7	-0.364	0.829	-0.687
H8	4.151	0.642	-0.757
N9	-1.157	-0.099	-0.343
H10	-3.779	-0.761	1.661
C11	2.076	-0.333	0.492
H12	-1.136	-3.090	0.420
H13	-0.813	-3.560	2.115
C14	0.246	3.146	-0.827
H15	-0.086	4.054	-0.334
H16	3.289	1.279	-2.163
N17	2.072	0.646	-0.585
O18	-0.615	2.116	-0.344
C19	-2.318	0.271	0.459
H20	0.136	3.265	-1.904
C21	-2.933	-1.003	1.015
H22	1.281	2.935	-0.572
O23	-1.374	-1.190	2.800
H24	2.955	-0.172	1.113
C25	-1.898	-1.734	1.852
H26	-3.282	-1.637	0.201
H27	-2.028	0.926	1.283
C28	0.897	0.490	-1.433
H29	1.015	1.145	-2.298
H30	0.781	-0.538	-1.799
H31	3.342	-0.473	-1.876

Bonds of each atom but hydrogen, with their lengths:
C3: H1 1.091, H12 1.091, H13 1.085, C25 1.503
C4: H8 1.089, H16 1.090, N17 1.452, H31 1.101
C7: N9 1.268, O18 1.355, C28 1.504
N9: C7 1.268, C19 1.459
C11: H2 1.100, H5 1.087, N17 1.455, H24 1.088
C14: H15 1.085, O18 1.427, H20 1.089, H22 1.087
N17: C4 1.452, C11 1.455, C28 1.457
O18: C7 1.355, C14 1.427
C19: H6 1.092, N9 1.459, C21 1.520, H27 1.092
C21: H10 1.092, C19 1.520, C25 1.519, H26 1.089
O23: C25 1.212
C25: C3 1.503, C21 1.519, O23 1.212
C28: C7 1.504, N17 1.457, H29 1.091, H30 1.097

Double bonds: C7=N9, O23=C25

C7=N9 Z: O18 and C19 on the same side

SMILES: CO/C(CN(C)C)=N\CCC(C)=O

Atoms in the order of the SMILES: C14, O18, C7, C28, N17, C4, C11, N9, C19, C21, C25, C3, O23

---

atom	x (Å)	y (Å)	z (Å)
H1	-1.495	-0.777	1.206
O2	1.606	-0.887	-1.074
F3	1.139	0.557	2.024
O4	-1.548	-1.090	-1.817
H5	0.719	2.189	0.968
C6	0.265	1.238	1.235
H7	-1.791	-2.616	-0.537
C8	-0.740	-0.926	0.432
H9	2.343	1.132	-1.858
C10	-0.116	0.396	0.034
H11	-0.821	0.986	-0.553
C12	-1.407	-1.602	-0.733
F13	-0.839	1.485	1.985
O14	1.572	1.344	-1.317
C15	1.103	0.176	-0.838
H16	0.008	-1.604	0.843

Bonds of each atom but hydrogen, with their lengths:
O2: C15 1.199
F3: C6 1.360
O4: C12 1.207
C6: F3 1.360, H5 1.087, C10 1.515, F13 1.357
C8: H1 1.091, C10 1.515, C12 1.503, H16 1.090
C10: C6 1.515, C8 1.515, H11 1.091, C15 1.515
C12: O4 1.207, H7 1.102, C8 1.503
F13: C6 1.357
O14: H9 0.965, C15 1.347
C15: O2 1.199, C10 1.515, O14 1.347

Double bonds: O2=C15, O4=C12

C10 [C@H]: H11, C15, C6 anticlockwise seen from C8

SMILES: O=CC[C@H](C(=O)O)C(F)F

Atoms in the order of the SMILES: O4, C12, C8, C10, C15, O2, O14, C6, F3, F13